**Conformers of COB(O)n1c(S)cnc1[Si](C)(C)C, calculated (gas phase, atoms numbered as in the SMILES, hydrogens last, machine-learned potential, ±0.4 kJ/mol)**

conformer: shape | ΔE (kJ/mol)
1: C1-O2-B3-O4 3°; O2-B3-O4-H18 -180°; O2-B3-N5-C6 -173°; N5-C6-S7-H19 83°; N9-C10-Si11-C12 -2° | 0.0
2: C1-O2-B3-O4 -6°; O2-B3-O4-H18 -5°; O2-B3-N5-C6 -27°; N5-C6-S7-H19 66°; N9-C10-Si11-C12 10° | 26.7